Bond lengths and angles, calculated (isolated molecules, atoms numbered as in the SMILES, hydrogens last):

CC(C)(C)[C@@H]1C[C@H](S(=O)(=O)c2cncs2)C1

| bond | length (Å) |
| --- | --- |
| C1-C2 | 1.528 |
| C2-C3 | 1.528 |
| C2-C4 | 1.527 |
| C2-C5 | 1.527 |
| C5-C6 | 1.549 |
| C6-C7 | 1.545 |
| C7-S8 | 1.767 |
| S8=O9 | 1.434 |
| S8=O10 | 1.432 |
| S8-C11 | 1.748 |
| C11:C12 | 1.368 |
| C12:N13 | 1.367 |
| N13:C14 | 1.305 |
| C14:S15 | 1.717 |
| C7-C16 | 1.541 |
| C16-C5 | 1.549 |
| S15:C11 | 1.713 |

| angle | value (degrees) |
| --- | --- |
| C1-C2-C3 | 109.1 |
| C1-C2-C4 | 109.7 |
| C1-C2-C5 | 108.2 |
| C3-C2-C4 | 109.1 |
| C3-C2-C5 | 112.5 |
| C4-C2-C5 | 108.2 |
| C2-C5-C6 | 120.4 |
| C2-C5-C16 | 120.2 |
| C6-C5-C16 | 89.0 |
| C5-C6-C7 | 87.8 |
| C6-C7-S8 | 114.5 |
| C6-C7-C16 | 89.4 |
| S8-C7-C16 | 117.4 |
| C7-S8-O9 | 108.1 |

CC(C)(C)[C@H]1C[C@H]([N+](=O)[O-])[C@H]1NC(=O)c1nn[nH]n1

| bond | length (Å) |
| --- | --- |
| C1-C2 | 1.529 |
| C2-C3 | 1.530 |
| C2-C4 | 1.530 |
| C2-C5 | 1.534 |
| C5-C6 | 1.555 |
| C6-C7 | 1.532 |
| C7-N8 | 1.491 |
| N8=O9 | 1.223 |
| N8-O10 | 1.221 |
| C7-C11 | 1.528 |
| C11-N12 | 1.432 |
| N12-C13 | 1.356 |
| C13=O14 | 1.213 |
| C13-C15 | 1.491 |
| C15:N16 | 1.355 |
| N16:N17 | 1.305 |
| N17:N18 | 1.320 |
| N18:N19 | 1.318 |
| C11-C5 | 1.567 |
| N19:C15 | 1.325 |

| angle | value (degrees) |
| --- | --- |
| C1-C2-C3 | 109.5 |
| C1-C2-C4 | 108.5 |
| C1-C2-C5 | 113.8 |
| C3-C2-C4 | 108.4 |
| C3-C2-C5 | 109.3 |
| C4-C2-C5 | 107.3 |
| C2-C5-C6 | 116.4 |
| C2-C5-C11 | 120.6 |
| C6-C5-C11 | 86.7 |
| C5-C6-C7 | 89.1 |
| C6-C7-N8 | 117.7 |
| C6-C7-C11 | 88.9 |
| N8-C7-C11 | 115.4 |
| C7-N8-O9 | 117.2 |

CC(C)(C)[C@H]1C[C@H]1/C=C/N1CCCCC[C@H]2CCO[C@@H]21

| bond | length (Å) |
| --- | --- |
| C1-C2 | 1.529 |
| C2-C3 | 1.528 |
| C2-C4 | 1.531 |
| C2-C5 | 1.524 |
| C5-C6 | 1.504 |
| C6-C7 | 1.507 |
| C7-C8 | 1.484 |
| C8=C9 | 1.342 |
| C9-N10 | 1.380 |
| N10-C11 | 1.448 |
| C11-C12 | 1.527 |
| C12-C13 | 1.531 |
| C13-C14 | 1.540 |
| C14-C15 | 1.533 |
| C15-C16 | 1.517 |
| C16-C17 | 1.523 |
| C17-C18 | 1.532 |
| C18-O19 | 1.431 |
| O19-C20 | 1.436 |
| C7-C5 | 1.516 |
| C20-N10 | 1.417 |
| C20-C16 | 1.521 |

| angle | value (degrees) |
| --- | --- |
| C1-C2-C3 | 109.4 |
| C1-C2-C4 | 109.0 |
| C1-C2-C5 | 108.6 |
| C3-C2-C4 | 108.0 |
| C3-C2-C5 | 114.4 |
| C4-C2-C5 | 107.2 |
| C2-C5-C6 | 124.1 |
| C2-C5-C7 | 126.8 |
| C6-C5-C7 | 59.9 |
| C5-C6-C7 | 60.4 |
| C6-C7-C8 | 122.1 |
| C6-C7-C5 | 59.7 |
| C8-C7-C5 | 124.6 |
| C7-C8-C9 | 122.7 |